**Tautomeric equilibria, calculated (gas phase, 298.15 K, ±0.018 eV)**

tautomer A	tautomer B	ΔH (A to B) (eV)	ΔG (A to B) (eV)	B at equilibrium (%)
CC(=O)CC(C)C(N)=O	CC(=O)CC(C)=C(N)O	0.935	0.947	<1
CC(=O)CC(C)C(N)=O	CC(O)=CC(C)C(N)=O	0.372	0.409	<1
CC(=O)CC(C)C(N)=O	C=C(O)CC(C)=C(N)O	1.513	1.536	<1
CC(=O)CC(C)C(N)=O	CC(O)=CC(C)=C(N)O	1.343	1.358	<1
CC(C)(C)c1cc(Cc2ccccc2)n[nH]1	CC(C)(C)c1cc(Cc2ccccc2)[nH]n1	-0.001	0.002	48
O=CC(Cl)C=CC1CO1	OC=C(Cl)C=CC1CO1	-0.045	-0.010	59
CP(C)CC(=O)N=[N+]=[N-]	CP(C)C=C(O)N=[N+]=[N-]	0.692	0.688	<1